**Conformers (computed, gas phase, atoms numbered as in the SMILES, hydrogens last, from a machine-learned potential, ±0.1 kcal/mol)**

C1CC[C@@H]2NCCC[C@H]2C[C@@H](Oc2nnn[nH]2)C1

conformer  shape                                                                                 ΔE (kcal/mol)
1          C10-C11-O12-C13 -155°; C11-O12-C13-N14 4°; C3 on C4 equatorial; C10 on C9 equatorial  0.00
2          C10-C11-O12-C13 -71°; C11-O12-C13-N14 -2°; C3 on C4 equatorial; C10 on C9 equatorial  0.13
3          C10-C11-O12-C13 -157°; C11-O12-C13-N14 4°; C3 on C4 equatorial; C10 on C9 equatorial  0.31
4          C10-C11-O12-C13 -70°; C11-O12-C13-N14 -2°; C3 on C4 equatorial; C10 on C9 equatorial  0.78

C1CC[C@@H]2NCCCN[C@@H]2NC1

conformer  shape                    ΔE (kcal/mol)
1          differs in other angles  0.00
2          differs in other angles  1.14
3          differs in other angles  1.75
4          differs in other angles  3.35
5          differs in other angles  4.55

C1CC[C@@H]2NCCCN[C@H]2NC1

conformer  shape                    ΔE (kcal/mol)
1          differs in other angles  0.00
2          differs in other angles  0.69
3          differs in other angles  2.29
4          differs in other angles  3.89
5          differs in other angles  7.78

C1CC[C@@H]2NCN[C@@]2(Cc2onc3c2N[C@@H]2CCCC[C@@H]32)NC1

conformer  shape                                                                                ΔE (kcal/mol)
1          N7-C8-C9-C10 66°; C8-C9-C10-O11 115°; N15 on C16 equatorial; C13 on C21 equatorial   0.00
2          N7-C8-C9-C10 66°; C8-C9-C10-O11 115°; N15 on C16 equatorial; C13 on C21 equatorial   0.61
3          N7-C8-C9-C10 61°; C8-C9-C10-O11 -179°; N15 on C16 equatorial; C13 on C21 equatorial  2.08
4          N7-C8-C9-C10 66°; C8-C9-C10-O11 118°; N15 on C16 equatorial; C13 on C21 equatorial   4.96

C1CC[C@@H]2NCN[C@]2(Cc2onc3c2N[C@@H]2CCCC[C@@H]32)NC1

conformer  shape                                                                                 ΔE (kcal/mol)
1          N7-C8-C9-C10 -70°; C8-C9-C10-O11 -150°; N15 on C16 equatorial; C13 on C21 equatorial  0.00
2          N7-C8-C9-C10 54°; C8-C9-C10-O11 110°; N15 on C16 equatorial; C13 on C21 equatorial    0.70
3          N7-C8-C9-C10 51°; C8-C9-C10-O11 85°; N15 on C16 equatorial; C13 on C21 equatorial     1.49
4          N7-C8-C9-C10 179°; C8-C9-C10-O11 -162°; N15 on C16 equatorial; C13 on C21 equatorial  1.91
5          N7-C8-C9-C10 -50°; C8-C9-C10-O11 119°; N15 on C16 equatorial; C13 on C21 equatorial   1.96

C1CC[C@@H]2NCN[C@@H]2CC1

conformer  shape                    ΔE (kcal/mol)
1          differs in other angles  0.00
2          differs in other angles  1.22
3          differs in other angles  2.08
4          differs in other angles  2.86
5          differs in other angles  2.97